## Conformers (computed, gas phase, atoms numbered as in the SMILES, hydrogens last, ±0.1 kcal/mol)

### NCCNS(=O)(=O)CC(F)(F)F

conformer: shape | relative energy (kcal/mol)
- 1: H13-N1-C2-C3 161°; N1-C2-C3-N4 -55°; C2-C3-N4-S5 -95°; C3-N4-S5-O6 7°; N4-S5-C8-C9 70° | 0.00
- 2: H13-N1-C2-C3 167°; N1-C2-C3-N4 -57°; C2-C3-N4-S5 176°; C3-N4-S5-O6 -140°; N4-S5-C8-C9 -71° | 0.38
- 3: H13-N1-C2-C3 159°; N1-C2-C3-N4 -56°; C2-C3-N4-S5 -91°; C3-N4-S5-O6 6°; N4-S5-C8-C9 -72° | 0.98
- 4: H13-N1-C2-C3 93°; N1-C2-C3-N4 -47°; C2-C3-N4-S5 -65°; C3-N4-S5-O6 -39°; N4-S5-C8-C9 -73° | 1.49
- 5: H13-N1-C2-C3 -82°; N1-C2-C3-N4 -55°; C2-C3-N4-S5 -90°; C3-N4-S5-O6 144°; N4-S5-C8-C9 175° | 1.57

### NCCNS(=O)(=O)CC=O

- 1: H11-N1-C2-C3 -173°; N1-C2-C3-N4 53°; C2-C3-N4-S5 -172°; C3-N4-S5-O6 174°; N4-S5-C8-C9 57° | 0.00
- 2: H11-N1-C2-C3 79°; N1-C2-C3-N4 55°; C2-C3-N4-S5 93°; C3-N4-S5-O6 -18°; N4-S5-C8-C9 59° | 0.89
- 3: H11-N1-C2-C3 -167°; N1-C2-C3-N4 56°; C2-C3-N4-S5 -176°; C3-N4-S5-O6 147°; N4-S5-C8-C9 67° | 1.15
- 4: H11-N1-C2-C3 70°; N1-C2-C3-N4 -61°; C2-C3-N4-S5 -161°; C3-N4-S5-O6 49°; N4-S5-C8-C9 -64° | 2.65
- 5: H11-N1-C2-C3 61°; N1-C2-C3-N4 61°; C2-C3-N4-S5 -129°; C3-N4-S5-O6 33°; N4-S5-C8-C9 64° | 2.67

### NCCNS(=O)(=O)CCN

- 1: H11-N1-C2-C3 -160°; N1-C2-C3-N4 56°; C2-C3-N4-S5 90°; C3-N4-S5-O6 -157°; N4-S5-C8-C9 61° | 0.00
- 2: H11-N1-C2-C3 74°; N1-C2-C3-N4 58°; C2-C3-N4-S5 -174°; C3-N4-S5-O6 20°; N4-S5-C8-C9 -70°; hydrogen bond N10-H···O7 2.24 Å | 0.03
- 3: H11-N1-C2-C3 -152°; N1-C2-C3-N4 -47°; C2-C3-N4-S5 -64°; C3-N4-S5-O6 -35°; N4-S5-C8-C9 -173°; hydrogen bond N10-H···O7 2.25 Å | 0.66
- 4: H11-N1-C2-C3 -168°; N1-C2-C3-N4 57°; C2-C3-N4-S5 -174°; C3-N4-S5-O6 16°; N4-S5-C8-C9 175° | 0.80
- 5: H11-N1-C2-C3 164°; N1-C2-C3-N4 -59°; C2-C3-N4-S5 -173°; C3-N4-S5-O6 177°; N4-S5-C8-C9 -178° | 1.65

### NCCNS(=O)(=O)CN

- 1: H10-N1-C2-C3 74°; N1-C2-C3-N4 57°; C2-C3-N4-S5 -172°; C3-N4-S5-O6 17°; N4-S5-C8-N9 177° | 0.00
- 2: H10-N1-C2-C3 73°; N1-C2-C3-N4 58°; C2-C3-N4-S5 -175°; C3-N4-S5-O6 126°; N4-S5-C8-N9 60° | 0.03
- 3: H10-N1-C2-C3 139°; N1-C2-C3-N4 49°; C2-C3-N4-S5 80°; C3-N4-S5-O6 -11°; N4-S5-C8-N9 62° | 0.12
- 4: H10-N1-C2-C3 -52°; N1-C2-C3-N4 -61°; C2-C3-N4-S5 86°; C3-N4-S5-O6 18°; N4-S5-C8-N9 -63° | 0.85
- 5: H10-N1-C2-C3 -67°; N1-C2-C3-N4 59°; C2-C3-N4-S5 -92°; C3-N4-S5-O6 128°; N4-S5-C8-N9 -179° | 1.22